**Computed acidities of CC(C)COS(=O)(=O)O (gas phase, 298.15 K, ±0.02 eV)**

ion formed,atom,deprotonation enthalpy (eV)
CC(C)COS(=O)(=O)[O-],O,13.577